## Acidities of COCC(=O)OC (computed, gas phase, 298.15 K, ±0.4 kcal/mol)

ion formed: atom; deprotonation enthalpy (kcal/mol)
- CO[CH-]C(=O)OC: C; 371.7